Calculated vibrations (isolated molecules, harmonic):

**CC(=O)O/C=C\[C@@H]1C[C@H]1C(N)=O, C8H11NO3**

Frequencies (harmonic, cm-1): 24, 28, 52, 66, 81, 120, 165, 196, 202, 247, 292, 337, 415, 435, 538, 560, 600, 611, 622, 667, 755, 769, 810, 867, 894, 945, 950, 969, 998, 1003, 1071, 1072, 1080, 1086, 1116, 1144, 1194, 1229, 1263, 1264, 1283, 1338, 1408, 1428, 1458, 1480, 1487, 1498, 1628, 1728, 1761, 1817, 3067, 3143, 3149, 3174, 3177, 3185, 3205, 3246, 3251, 3609, 3749
Zero-point energy: 115.8 kcal/mol
Entropy at 298.15 K (vibrations below 60 cm^-1 counted as 60): 482.6 J/(mol K)
Rotational constants (GHz): 1.856, 0.380, 0.348

**OCc1cc2cccc(CO)c2[nH]1, C10H11NO2**

Frequencies (harmonic, cm-1): 49, 82, 98, 141, 169, 216, 263, 287, 332, 355, 377, 388, 498, 510, 547, 567, 592, 601, 652, 702, 754, 765, 797, 815, 883, 907, 966, 974, 979, 1000, 1040, 1060, 1066, 1083, 1164, 1184, 1201, 1206, 1238, 1275, 1324, 1345, 1357, 1378, 1387, 1417, 1422, 1457, 1480, 1510, 1511, 1536, 1606, 1645, 1661, 3036, 3045, 3088, 3099, 3172, 3186, 3203, 3247, 3642, 3830, 3831
Zero-point energy: 123.2 kcal/mol
Entropy at 298.15 K (vibrations below 60 cm^-1 counted as 60): 441.7 J/(mol K)
Rotational constants (GHz): 1.209, 0.642, 0.435

**CO/C=C/[C@@H](F)C=O, C5H7FO2**

Frequencies (harmonic, cm-1): 38, 71, 97, 170, 241, 268, 309, 342, 442, 482, 613, 623, 823, 889, 972, 977, 1034, 1066, 1179, 1185, 1210, 1252, 1294, 1316, 1350, 1392, 1410, 1479, 1505, 1517, 1709, 1792, 2958, 3031, 3047, 3103, 3170, 3192, 3215
Zero-point energy: 72.6 kcal/mol
Entropy at 298.15 K (vibrations below 60 cm^-1 counted as 60): 389.5 J/(mol K)
Rotational constants (GHz): 3.420, 1.067, 0.905

**CO/C=C\[C@@H](F)C=O, C5H7FO2**

Frequencies (harmonic, cm-1): 28, 52, 117, 143, 183, 242, 280, 376, 455, 499, 603, 740, 773, 883, 947, 994, 1022, 1054, 1114, 1168, 1185, 1215, 1296, 1327, 1352, 1396, 1425, 1489, 1503, 1515, 1713, 1790, 2974, 3032, 3081, 3106, 3154, 3166, 3223
Zero-point energy: 72.4 kcal/mol
Entropy at 298.15 K (vibrations below 60 cm^-1 counted as 60): 391.0 J/(mol K)
Rotational constants (GHz): 2.795, 1.564, 1.246

**C=C[C@@]12CCC[C@@H]1NCC[C@@]2(CCN1CCCO[C@@H]1F)NN, C16H29FN4O**

Frequencies (harmonic, cm-1): 24, 43, 50, 84, 102, 106, 126, 127, 162, 163, 177, 202, 218, 229, 274, 284, 302, 312, 325, 329, 360, 364, 388, 394, 429, 454, 458, 463, 492, 525, 540, 560, 580, 606, 631, 659, 677, 724, 745, 773, 785, 818, 827, 838, 852, 867, 883, 892, 899, 928, 928, 933, 940, 944, 954, 969, 985, 1019, 1032, 1036, 1041, 1048, 1057, 1069, 1069, 1081, 1103, 1128, 1136, 1149, 1153, 1170, 1186, 1190, 1202, 1216, 1224, 1236, 1245, 1254, 1258, 1282, 1282, 1299, 1307, 1311, 1322, 1322, 1324, 1333, 1337, 1348, 1355, 1356, 1362, 1371, 1385, 1393, 1406, 1418, 1424, 1427, 1459, 1462, 1481, 1483, 1491, 1494, 1496, 1507, 1515, 1517, 1518, 1525, 1528, 1532, 1675, 1702, 2984, 3021, 3034, 3040, 3043, 3043, 3056, 3056, 3057, 3063, 3065, 3074, 3080, 3088, 3093, 3094, 3106, 3111, 3116, 3124, 3130, 3135, 3143, 3153, 3234, 3457, 3518, 3528, 3585
Zero-point energy: 287.3 kcal/mol
Entropy at 298.15 K (vibrations below 60 cm^-1 counted as 60): 612.0 J/(mol K)
Rotational constants (GHz): 0.588, 0.155, 0.152

**C=C[C@@]12CCC[C@@H]1NCC[C@]2(CCN1CCCO[C@@H]1F)NN, C16H29FN4O**

Frequencies (harmonic, cm-1): 35, 38, 43, 70, 88, 116, 120, 128, 163, 163, 179, 205, 233, 239, 253, 275, 295, 305, 324, 331, 340, 357, 387, 407, 426, 434, 458, 470, 510, 531, 550, 562, 565, 594, 618, 647, 696, 724, 727, 755, 763, 807, 834, 854, 859, 884, 897, 911, 913, 922, 925, 929, 931, 956, 961, 981, 986, 1011, 1032, 1036, 1038, 1040, 1054, 1068, 1081, 1085, 1095, 1118, 1147, 1150, 1159, 1170, 1180, 1190, 1197, 1200, 1225, 1232, 1242, 1249, 1261, 1270, 1274, 1285, 1308, 1308, 1314, 1319, 1329, 1334, 1341, 1347, 1355, 1363, 1363, 1370, 1377, 1386, 1392, 1396, 1416, 1437, 1449, 1457, 1480, 1487, 1488, 1493, 1499, 1504, 1506, 1512, 1516, 1520, 1525, 1555, 1673, 1684, 2984, 3013, 3018, 3027, 3031, 3041, 3048, 3051, 3058, 3069, 3078, 3090, 3090, 3095, 3097, 3098, 3105, 3112, 3117, 3131, 3133, 3134, 3138, 3149, 3233, 3457, 3473, 3498, 3570
Zero-point energy: 286.9 kcal/mol
Entropy at 298.15 K (vibrations below 60 cm^-1 counted as 60): 614.6 J/(mol K)
Rotational constants (GHz): 0.582, 0.161, 0.155